Computed geometry (isolated molecules, Å, at the energy minimum)

**C[C@@H](NC(=O)Nc1ccno1)Oc1ccn(C(F)(F)F)c1Cl, C11H10ClF3N4O3**

32
C11H10ClF3N4O3
C -2.378 1.946 -2.167
C -1.450 0.814 -1.807
N -0.157 1.277 -1.398
C 0.991 0.718 -1.877
O 1.052 0.030 -2.875
N 2.140 1.033 -1.164
C 2.227 1.436 0.147
C 1.408 1.358 1.233
C 2.185 1.971 2.250
N 3.354 2.370 1.830
O 3.380 2.039 0.465
O -2.091 0.115 -0.732
C -1.386 -0.925 -0.220
C -0.624 -1.922 -0.897
C -0.143 -2.776 0.053
N -0.585 -2.350 1.291
C -0.270 -2.953 2.531
F 0.410 -2.126 3.320
F -1.364 -3.318 3.189
F 0.472 -4.031 2.321
C -1.338 -1.199 1.120
Cl -2.044 -0.341 2.404
H -3.359 1.553 -2.421
H -1.976 2.492 -3.017
H -2.483 2.624 -1.322
H -1.285 0.142 -2.648
H -0.108 1.895 -0.605
H 2.994 0.761 -1.623
H 0.449 0.880 1.320
H 1.931 2.120 3.286
H -0.427 -1.983 -1.953
H 0.475 -3.649 -0.034

Rotational constants (GHz): 0.322, 0.209, 0.168

**OC[C@@H](Cl)[C@@H]1CNC[C@@H]1Cl, C6H11Cl2NO**

21
C6H11Cl2NO
O -2.775 -0.763 -0.400
C -1.855 -1.429 0.437
C -0.434 -1.379 -0.093
Cl -0.372 -2.335 -1.623
C 0.062 0.021 -0.385
C 1.527 0.106 -0.875
N 2.105 1.336 -0.296
C 0.998 2.063 0.317
C 0.018 0.997 0.788
Cl 0.647 0.245 2.301
H -2.792 -1.231 -1.239
H -1.882 -0.919 1.399
H -2.142 -2.471 0.596
H 0.232 -1.891 0.599
H -0.599 0.451 -1.141
H 2.099 -0.766 -0.558
H 1.559 0.143 -1.962
H 2.748 1.074 0.438
H 0.493 2.673 -0.438
H 1.343 2.715 1.115
H -0.979 1.359 1.019

Rotational constants (GHz): 1.371, 0.698, 0.577

**OC[C@@H](Cl)[C@H]1CNC[C@@H]1Cl, C6H11Cl2NO**

21
C6H11Cl2NO
O -1.923 -0.478 2.250
C -2.142 0.188 1.029
C -0.890 0.873 0.502
Cl -0.465 2.189 1.662
C 0.286 -0.075 0.336
C -0.036 -1.194 -0.698
N 1.089 -1.281 -1.629
C 1.584 0.088 -1.691
C 1.528 0.610 -0.257
Cl 3.005 0.084 0.622
H -1.668 0.183 2.899
H -2.943 0.926 1.111
H -2.454 -0.575 0.316
H -1.122 1.377 -0.437
H 0.518 -0.499 1.309
H -0.924 -0.919 -1.274
H -0.230 -2.154 -0.227
H 1.813 -1.859 -1.218
H 0.894 0.678 -2.302
H 2.574 0.145 -2.131
H 1.507 1.692 -0.173

Rotational constants (GHz): 1.336, 0.677, 0.549

**OC[C@@H](Cl)[C@H]1CNC[C@H]1Cl, C6H11Cl2NO**

21
C6H11Cl2NO
O 1.436 -1.865 -1.795
C 1.884 -0.587 -1.403
C 0.747 0.390 -1.162
Cl -0.089 0.667 -2.737
C -0.254 -0.099 -0.141
C 0.370 -0.369 1.248
N -0.679 -0.081 2.246
C -1.897 0.237 1.502
C -1.428 0.819 0.177
Cl -0.879 2.513 0.437
H 0.976 -1.763 -2.633
H 2.570 -0.161 -2.138
H 2.429 -0.726 -0.469
H 1.148 1.360 -0.871
H -0.688 -1.027 -0.518
H 0.699 -1.405 1.318
H 1.236 0.271 1.419
H -0.409 0.740 2.769
H -2.453 -0.680 1.290
H -2.540 0.908 2.065
H -2.179 0.859 -0.605

Rotational constants (GHz): 1.381, 0.734, 0.562

**C#C[C@@H](C=C)N/C=C/[SiH3], C7H11NSi**

20
C7H11NSi
C 1.309 -0.895 2.137
C 1.120 -0.756 0.955
C 0.854 -0.591 -0.482
C 1.508 -1.651 -1.331
C 2.219 -2.675 -0.868
N -0.564 -0.567 -0.795
C -1.368 0.465 -0.353
C -0.974 1.631 0.192
Si -2.200 2.931 0.619
H 1.472 -1.010 3.180
H 1.256 0.378 -0.790
H 1.345 -1.525 -2.394
H 2.385 -2.810 0.191
H 2.654 -3.394 -1.547
H -0.997 -1.476 -0.793
H -2.421 0.273 -0.528
H 0.080 1.790 0.392
H -3.552 2.414 0.311
H -2.141 3.291 2.052
H -1.986 4.178 -0.146

Rotational constants (GHz): 3.084, 0.607, 0.534